**Bond strengths of CC(=O)C=CC=NB(O)O, computed (isolated molecules, 298.15 K, from a machine-learned potential, ±0.5 kcal/mol)**

| bond | radicals formed | bond dissociation enthalpy (kcal/mol) |
| --- | --- | --- |
| C-H | CC(=O)C=C[C]=NB(O)O + hydrogen atom ([H]) | 75.3 |
| C-C | methyl radical ([CH3]) + O=[C]C=CC=NB(O)O | 77.2 |
| C-C | acetyl radical (C[C]=O) + [CH]=CC=NB(O)O | 96.2 |
| C-H | [CH2]C(=O)C=CC=NB(O)O + hydrogen atom ([H]) | 96.4 |
| C-C | [CH]=CC(C)=O + [CH]=NB(O)O | 99.8 |
| C-H | CC(=O)C=[C]C=NB(O)O + hydrogen atom ([H]) | 105.2 |
| B-N | CC(=O)C=CC=[N] + O[B]O | 106.6 |
| C-H | CC(=O)[C]=CC=NB(O)O + hydrogen atom ([H]) | 110.1 |
| O-H | CC(=O)C=CC=NB([O])O + hydrogen atom ([H]) | 115.2 |
| B-O | CC(=O)C=CC=N[B]O + hydroxyl radical ([OH]) | 125.3 |